**Calculated conformers (gas phase, atoms numbered as in the SMILES, hydrogens last, ±0.1 kcal/mol)**

Cc1ccc(C[C@@H](CO)C(C)(C)C)cc1

conformer: shape | ΔE (kcal/mol)
1: C4-C5-C6-C7 73°; C5-C6-C7-C8 63°; C6-C7-C8-O9 64°; C7-C8-O9-H26 -172°; C6-C7-C10-C11 -168° | 0.00
2: C4-C5-C6-C7 67°; C5-C6-C7-C8 71°; C6-C7-C8-O9 -152°; C7-C8-O9-H26 70°; C6-C7-C10-C11 -52° | 1.26
3: C4-C5-C6-C7 -112°; C5-C6-C7-C8 70°; C6-C7-C8-O9 -152°; C7-C8-O9-H26 171°; C6-C7-C10-C11 70° | 1.65
4: C4-C5-C6-C7 77°; C5-C6-C7-C8 -61°; C6-C7-C8-O9 -57°; C7-C8-O9-H26 -173°; C6-C7-C10-C11 44° | 1.89
5: C4-C5-C6-C7 128°; C5-C6-C7-C8 148°; C6-C7-C8-O9 -66°; C7-C8-O9-H26 -66°; C6-C7-C10-C11 165° | 1.92

OCc1cc(-c2cccs2)on1

1: H13-O1-C2-C3 63°; O1-C2-C3-C4 58°; C4-C5-C6-C7 -180° | 0.00
2: H13-O1-C2-C3 10°; O1-C2-C3-C4 175°; C4-C5-C6-C7 177°; hydrogen bond O1-H···N12 2.11 Å | 0.27
3: H13-O1-C2-C3 179°; O1-C2-C3-C4 0°; C4-C5-C6-C7 -179° | 1.47

19
OCc1cc(-c2cccs2)on1 conformer 1, 0.00 kcal/mol
O 3.14 -1.62 -2.15
C 3.31 -0.97 -0.90
C 2.06 -0.29 -0.45
C 0.78 -0.86 -0.23
C 0.02 0.20 0.15
C -1.37 0.35 0.53
C -2.03 1.50 0.88
C -3.39 1.27 1.20
C -3.74 -0.05 1.08
S -2.42 -1.01 0.58
O 0.76 1.32 0.15
N 2.06 1.00 -0.24
H 2.95 -0.95 -2.81
H 3.58 -1.75 -0.19
H 4.12 -0.24 -0.93
H 0.48 -1.89 -0.34
H -1.54 2.46 0.91
H -4.08 2.04 1.50
H -4.70 -0.50 1.26

19
OCc1cc(-c2cccs2)on1 conformer 2, 0.27 kcal/mol
O -3.91 -1.29 1.75
C -2.68 -0.79 2.22
C -1.70 -0.53 1.12
C -0.41 0.05 1.18
C 0.03 0.01 -0.11
C 1.25 0.43 -0.76
C 1.58 0.29 -2.08
C 2.86 0.80 -2.38
C 3.48 1.32 -1.27
S 2.51 1.19 0.13
O -0.92 -0.54 -0.89
N -2.01 -0.88 -0.10
H -3.80 -1.51 0.82
H -2.86 0.14 2.77
H -2.23 -1.50 2.92
H 0.11 0.43 2.04
H 0.91 -0.17 -2.80
H 3.31 0.78 -3.36
H 4.46 1.77 -1.21

19
OCc1cc(-c2cccs2)on1 conformer 3, 1.47 kcal/mol
O 2.45 -2.41 1.80
C 1.25 -3.00 1.35
C 0.44 -1.93 0.69
C 0.79 -0.57 0.53
C -0.28 -0.05 -0.13
C -0.60 1.28 -0.61
C -1.74 1.68 -1.26
C -1.72 3.06 -1.59
C -0.57 3.67 -1.19
S 0.50 2.59 -0.41
O -1.20 -1.01 -0.35
N -0.73 -2.21 0.18
H 2.97 -3.08 2.24
H 1.44 -3.80 0.64
H 0.67 -3.42 2.18
H 1.69 -0.07 0.86
H -2.55 1.00 -1.48
H -2.52 3.57 -2.11
H -0.29 4.71 -1.31

O=C[C@@H]1C[C@@H](S)C(=O)O1

1: O1-C2-C3-C4 -40°; C4-C5-S6-H15 162° | 0.00
2: O1-C2-C3-C4 -34°; C4-C5-S6-H15 157° | 0.28
3: O1-C2-C3-C4 95°; C4-C5-S6-H15 157° | 1.30
4: O1-C2-C3-C4 -89°; C4-C5-S6-H15 62° | 1.55
5: O1-C2-C3-C4 107°; C4-C5-S6-H15 161° | 2.01

15
O=C[C@@H]1C[C@@H](S)C(=O)O1 conformer 1, 0.00 kcal/mol
O 0.63 -0.89 -2.94
C 0.41 0.14 -2.34
C 0.54 0.22 -0.84
C 0.00 -1.00 -0.10
C -0.49 -0.38 1.21
S 0.89 -0.30 2.39
C -0.84 1.04 0.80
O -1.52 1.82 1.40
O -0.25 1.33 -0.38
H 0.13 1.07 -2.85
H 1.58 0.42 -0.59
H 0.76 -1.77 0.03
H -0.83 -1.43 -0.64
H -1.34 -0.88 1.65
H 0.33 0.61 3.20

15
O=C[C@@H]1C[C@@H](S)C(=O)O1 conformer 2, 0.28 kcal/mol
O -1.58 1.84 -1.50
C -1.81 1.02 -0.65
C -0.87 0.75 0.51
C 0.60 0.88 0.14
C 0.93 -0.54 -0.31
S 2.66 -0.99 -0.02
C -0.04 -1.39 0.49
O 0.02 -2.56 0.71
O -1.06 -0.61 0.93
H -2.74 0.42 -0.65
H -1.16 1.39 1.34
H 0.75 1.63 -0.63
H 1.19 1.14 1.02
H 0.68 -0.67 -1.36
H 2.42 -2.31 -0.02

15
O=C[C@@H]1C[C@@H](S)C(=O)O1 conformer 3, 1.30 kcal/mol
O 0.73 0.99 -2.27
C -0.25 1.32 -1.65
C -1.00 0.39 -0.71
C -0.50 0.62 0.72
C 0.69 -0.33 0.77
S 1.03 -0.96 2.43
C 0.28 -1.44 -0.20
O 0.71 -2.54 -0.28
O -0.71 -0.97 -1.01
H -0.65 2.35 -1.69
H -2.07 0.54 -0.82
H -1.27 0.30 1.43
H -0.24 1.65 0.92
H 1.58 0.14 0.36
H 1.67 -2.06 2.00

15
O=C[C@@H]1C[C@@H](S)C(=O)O1 conformer 4, 1.55 kcal/mol
O -3.11 -0.64 -0.27
C -2.27 0.15 0.07
C -0.84 0.05 -0.40
C 0.01 -0.82 0.54
C 1.38 -0.17 0.40
S 2.40 -0.83 -0.94
C 1.03 1.29 0.14
O 1.71 2.26 0.29
O -0.24 1.35 -0.34
H -2.47 0.97 0.77
H -0.82 -0.32 -1.43
H -0.02 -1.87 0.27
H -0.35 -0.70 1.56
H 2.00 -0.24 1.29
H 1.59 -0.48 -1.95

CN(C)COCc1ccc([N+](=O)[O-])cc1

1: C1-N2-C4-O5 168°; N2-C4-O5-C6 -64°; C4-O5-C6-C7 -67°; O5-C6-C7-C8 136°; C9-C10-N11-O12 1° | 0.00
2: C1-N2-C4-O5 -63°; N2-C4-O5-C6 -176°; C4-O5-C6-C7 75°; O5-C6-C7-C8 34°; C9-C10-N11-O12 -1° | 0.06
3: C1-N2-C4-O5 65°; N2-C4-O5-C6 179°; C4-O5-C6-C7 -179°; O5-C6-C7-C8 176°; C9-C10-N11-O12 179° | 0.15
4: C1-N2-C4-O5 -64°; N2-C4-O5-C6 178°; C4-O5-C6-C7 179°; O5-C6-C7-C8 -14°; C9-C10-N11-O12 -1° | 0.19